# Bonds broken and formed, calculated (gas phase, 298.15 K, bond dissociation enthalpies in kJ/mol, ±2 kJ/mol)

CS(=O)COC=CCC(=O)O + O (water) -> O=C(O)CC=COO + CS(C)=O (dimethyl sulfoxide)
Broken: O-C in CS(=O)COC=CCC(=O)O 259.5, O-H in O (water) 496.4
Formed: O-O in O=C(O)CC=COO 82.4, C-H in CS(C)=O (dimethyl sulfoxide) 424.5
ΔH = 755.9 - 506.9 = 249.0 kJ/mol